## Enthalpies of isomers of C11H22N2O (computed, gas phase, 298.15 K, from a machine-learned potential, ±0.2 kcal/mol)

isomer: enthalpy above the lowest of these (kcal/mol)
CN[C@@]1(OC)CCC[C@@H]2NCCC[C@@H]21: 7.8
CN[C@@]1(OC)CCC[C@H]2NCCC[C@@H]21: 1.1
CN[C@@]1(OC)CCC[C@H]2NCCC[C@H]21: 0.9
CN[C@@]1(OC)CCC[C@@H]2NCCC[C@H]21: 0.0